Calculated geometry (gas phase, Å, at the energy minimum):

41
C12H19N7O3
C 1.1261 -0.2548 -1.2687
H -0.4200 3.0950 0.6246
H 2.3390 3.6885 -1.2453
H -0.9773 -0.4524 -1.6434
H 0.9519 -4.1374 -2.1786
H 2.5424 2.2558 -2.9359
H 1.3472 -0.1856 -0.2087
H 1.0375 -4.6944 -0.4937
H 3.2086 0.1460 -1.6327
H 1.1220 -1.9539 -2.5401
O 0.5479 -2.3150 0.5179
C 0.7465 -2.5962 -0.6536
H -1.5168 -2.5651 2.1561
N 1.4490 2.2939 0.1042
H 2.2125 0.0583 -3.0894
N -2.1482 1.5748 -0.5445
C 2.3799 2.6299 -0.9532
H -0.5119 -4.2106 -1.1797
H -1.2755 -1.6509 4.5578
C 0.5561 -3.9980 -1.1748
H 3.3865 2.4194 -0.5653
C -2.1112 0.1343 3.8089
O -2.6482 -1.5024 -0.3181
C -2.6469 -0.5200 0.3898
C -1.8475 -1.6029 2.4987
N 1.1503 -1.6763 -1.5736
H 1.7285 2.7412 0.9625
C 2.2402 0.4336 -2.0629
N -1.6742 -1.1510 3.7847
C -2.3931 -0.5471 1.8252
H -0.0781 3.1310 -1.1036
C -0.7230 1.2251 -0.3529
N 2.0564 1.8728 -2.1402
N -2.5450 0.5552 2.6614
N -3.0119 0.7643 -0.1731
H -2.4428 1.6845 4.7759
C -0.2621 0.3596 -1.5260
H -0.2621 0.9523 -2.4415
C 0.0392 2.5380 -0.1933
H -0.6059 0.6426 0.5663
O -2.0659 0.8182 4.9589

Structure: CC(=O)N[C@H]1CNCNC[C@@H](/N=N\C(=O)c2c[nH]c(O)n2)C1

22
C9H8FNO3
N -0.4748 3.2606 -1.4961
O 0.5462 3.9148 -1.6431
C -0.3062 -1.9798 0.4513
C 0.8928 -2.5507 2.4314
C -1.2433 0.3489 -1.1931
C 0.0076 -2.9117 1.4312
C 1.4746 -1.2983 2.4810
O -1.3172 3.4155 -0.6388
C -0.6889 2.1734 -2.5398
H 0.6499 1.1091 -0.6629
C 0.2439 -0.6945 0.4758
H -0.9693 -2.2681 -0.3525
H -1.0618 2.6950 -3.4149
O -1.6261 1.2540 -2.1494
H -2.0342 -0.3658 -1.0283
H 2.1670 -1.0577 3.2734
H 0.2988 1.7525 -2.7151
F 1.2072 -3.4524 3.3754
C -0.0874 0.3282 -0.5251
H -0.4082 -3.9080 1.4183
H 1.5849 0.6113 1.5252
C 1.1443 -0.3763 1.4961

Structure: O=[N+]([O-])CO/C=C/c1ccc(F)cc1

22
C9H8FNO3
N -2.5935 2.8283 -0.7855
C 0.9393 0.5207 -0.8748
C 0.9211 -0.7731 -0.1948
C 1.0151 -3.2773 1.0012
C -1.5165 2.8409 0.2902
H 0.3126 2.4968 -1.2781
H -0.9340 3.7382 0.0825
H 2.6644 -3.7134 -0.2847
C 1.9309 -2.9783 0.0102
H -0.7394 -0.4114 1.1253
H 2.5820 -1.4747 -1.3593
C 0.0098 -1.1196 0.8122
H -2.0535 2.9348 1.2269
O -3.3350 3.7969 -0.7657
C 0.1890 1.6057 -0.6765
C 1.8735 -1.7243 -0.5809
O -0.7769 1.6884 0.2996
C 0.0545 -2.3711 1.4118
H 1.6701 0.6286 -1.6653
O -2.6287 1.8995 -1.5645
F 1.0586 -4.4869 1.5828
H -0.6435 -2.6487 2.1875

Structure: O=[N+]([O-])CO/C=C\c1ccc(F)cc1